A relaxed molecule: calculated positions (Å); atoms in the order of the SMILES, hydrogens last

C1: at (-0.476, 1.667, 4.382)
C2: at (-0.062, 1.898, 3.275)
C3: at (0.436, 2.179, 1.939)
C4: at (0.204, 1.051, 0.938)
O5: at (-0.339, 0.013, 1.247)
C6: at (0.690, 1.345, -0.427)
C7: at (0.365, 0.635, -1.516)
C8: at (-0.488, -0.588, -1.580)
O9: at (-1.007, -0.675, -2.894)
C10: at (0.327, -1.844, -1.270)
N11: at (-0.534, -3.001, -1.517)
H12: at (-0.843, 1.458, 5.355)
H13: at (-0.026, 3.085, 1.538)
H14: at (1.511, 2.378, 1.966)
H15: at (1.314, 2.222, -0.542)
H16: at (0.748, 0.953, -2.480)
H17: at (-1.297, -0.520, -0.848)
H18: at (-1.259, -1.603, -2.993)
H19: at (1.166, -1.890, -1.967)
H20: at (0.714, -1.781, -0.252)
H21: at (0.010, -3.843, -1.620)
H22: at (-1.158, -3.143, -0.733)

Bonds of each atom but hydrogen, with their lengths:
C1: C2 1.204, H12 1.061
C2: C1 1.204, C3 1.453
C3: C2 1.453, C4 1.526, H13 1.093, H14 1.094
C4: C3 1.526, O5 1.212, C6 1.478
O5: C4 1.212
C6: C4 1.478, C7 1.340, H15 1.082
C7: C6 1.340, C8 1.492, H16 1.085
C8: C7 1.492, O9 1.415, C10 1.529, H17 1.093
O9: C8 1.415, H18 0.967
C10: C8 1.529, N11 1.463, H19 1.092, H20 1.091
N11: C10 1.463, H21 1.008, H22 1.012

Double bonds: C4=O5, C6=C7
Triple bond: C1#C2

SMILES: C#CCC(=O)/C=C\[C@@H](O)CN